Acidities (computed, gas phase, 298.15 K, ±0.5 kcal/mol)

N#CCS(=O)(=O)NCCl:

ion formed: atom | deprotonation enthalpy (kcal/mol)
N#C[CH-]S(=O)(=O)NCCl: C | 334.6

N#CCS(=O)(=O)NCF:

N#CCS(=O)(=O)[N-]CF: N | 326.0
N#C[CH-]S(=O)(=O)NCF: C | 336.7